Bond dissociation enthalpies of CC(=O)OCC(CCl)=NO, computed (gas phase, 298.15 K, machine-learned potential, ±0.5 kcal/mol)

| bond | radicals formed | bond dissociation enthalpy (kcal/mol) |
| --- | --- | --- |
| C-O | C[C]=O + [O]CC(CCl)=NO | 99.5 |
| C-H | [CH2]C(=O)OCC(CCl)=NO + [H] | 98.8 |
| C-C | [CH2]OC(C)=O + ON=[C]CCl | 96.7 |
| C-C | [CH3] + O=[C]OCC(CCl)=NO | 95.3 |
| C-C | CC(=O)OC[C]=NO + [CH2]Cl | 95.0 |
| C-H | CC(=O)OCC([CH]Cl)=NO + [H] | 86.4 |
| C-H | CC(=O)O[CH]C(CCl)=NO + [H] | 85.3 |
| O-H | CC(=O)OCC(CCl)=N[O] + [H] | 84.3 |
| C-O | CC([O])=O + [CH2]C(CCl)=NO | 74.6 |
| C-Cl | [CH2]C(COC(C)=O)=NO + [Cl] | 70.0 |
| N-O | CC(=O)OCC(=[N])CCl + [OH] | 63.5 |